**Reaction enthalpies from bond strengths, computed (gas phase, 298.15 K, bond dissociation enthalpies in kcal/mol, ±0.5 kcal/mol)**

O=[N+]([O-])CC1CCC1 + chloromethane (CCl) → CC[N+](=O)[O-] + chlorocyclobutane (ClC1CCC1); broken C-C in O=[N+]([O-])CC1CCC1 91.8, C-Cl in chloromethane (CCl) 83.6; formed C-C in CC[N+](=O)[O-] 91.1, C-Cl in chlorocyclobutane (ClC1CCC1) 87.2; ΔH 175.4 - 178.3 = -2.9 kcal/mol

O=[N+]([O-])C[SiH3] + chloromethane (CCl) → C[SiH2]C[N+](=O)[O-] + hydrogen chloride (Cl); broken Si-H in O=[N+]([O-])C[SiH3] 92.6, C-Cl in chloromethane (CCl) 83.6; formed Si-C in C[SiH2]C[N+](=O)[O-] 92.1, H-Cl in hydrogen chloride (Cl) 103.0; ΔH 176.2 - 195.1 = -18.9 kcal/mol

O=[N+]([O-])Cc1ccco1 + chlorine (ClCl) → hydrogen chloride (Cl) + O=[N+]([O-])Cc1cc(Cl)co1; broken H-C in O=[N+]([O-])Cc1ccco1 120.4, Cl-Cl in chlorine (ClCl) 57.8; formed H-Cl in hydrogen chloride (Cl) 103.0, C-Cl in O=[N+]([O-])Cc1cc(Cl)co1 100.5; ΔH 178.2 - 203.5 = -25.3 kcal/mol